Bond dissociation enthalpies (calculated, gas phase, 298.15 K, some bonds left out, ±2 kJ/mol):

CC(C)(C)C1CCCC([N+](=O)[O-])N1

{"bond": "C-N", "radicals_formed": "CC(C)(C)C1CCC[CH]N1 + O=[N+][O-]", "bond_dissociation_enthalpy_kj_per_mol": 250.9}
{"bond": "C-C", "radicals_formed": "tert-butyl radical, C[C](C)C + O=[N+]([O-])C1CCC[CH]N1", "bond_dissociation_enthalpy_kj_per_mol": 337.7}
{"bond": "C-C", "radicals_formed": "methyl radical, [CH3] + C[C](C)C1CCCC([N+](=O)[O-])N1", "bond_dissociation_enthalpy_kj_per_mol": 374.4}
{"bond": "C-H", "radicals_formed": "CC(C)(C)[C]1CCCC([N+](=O)[O-])N1 + hydrogen atom, [H]", "bond_dissociation_enthalpy_kj_per_mol": 388.5}
{"bond": "N-H", "radicals_formed": "CC(C)(C)C1CCCC([N+](=O)[O-])[N]1 + hydrogen atom, [H]", "bond_dissociation_enthalpy_kj_per_mol": 412.8}
{"bond": "C-H", "radicals_formed": "CC(C)(C)C1C[CH]CC([N+](=O)[O-])N1 + hydrogen atom, [H]", "bond_dissociation_enthalpy_kj_per_mol": 416.9}
{"bond": "C-H", "radicals_formed": "CC(C)(C)C1[CH]CCC([N+](=O)[O-])N1 + hydrogen atom, [H]", "bond_dissociation_enthalpy_kj_per_mol": 418.5}
{"bond": "C-H", "radicals_formed": "[CH2]C(C)(C)C1CCCC([N+](=O)[O-])N1 + hydrogen atom, [H]", "bond_dissociation_enthalpy_kj_per_mol": 423.0}

CC(C)C1CCCC(Br)N1

{"bond": "C-Br", "radicals_formed": "CC(C)C1CCC[CH]N1 + bromine atom, [Br]", "bond_dissociation_enthalpy_kj_per_mol": 295.6}
{"bond": "C-C", "radicals_formed": "isopropyl radical, C[CH]C + BrC1CCC[CH]N1", "bond_dissociation_enthalpy_kj_per_mol": 343.5}
{"bond": "C-C", "radicals_formed": "methyl radical, [CH3] + C[CH]C1CCCC(Br)N1", "bond_dissociation_enthalpy_kj_per_mol": 366.5}
{"bond": "C-H", "radicals_formed": "CC(C)[C]1CCCC(Br)N1 + hydrogen atom, [H]", "bond_dissociation_enthalpy_kj_per_mol": 386.9}
{"bond": "C-H", "radicals_formed": "C[C](C)C1CCCC(Br)N1 + hydrogen atom, [H]", "bond_dissociation_enthalpy_kj_per_mol": 402.3}
{"bond": "C-H", "radicals_formed": "CC(C)C1CCC[C](Br)N1 + hydrogen atom, [H]", "bond_dissociation_enthalpy_kj_per_mol": 403.5}
{"bond": "N-H", "radicals_formed": "CC(C)C1CCCC(Br)[N]1 + hydrogen atom, [H]", "bond_dissociation_enthalpy_kj_per_mol": 414.9}
{"bond": "C-H", "radicals_formed": "CC(C)C1C[CH]CC(Br)N1 + hydrogen atom, [H]", "bond_dissociation_enthalpy_kj_per_mol": 417.0}
{"bond": "C-H", "radicals_formed": "CC(C)C1[CH]CCC(Br)N1 + hydrogen atom, [H]", "bond_dissociation_enthalpy_kj_per_mol": 417.2}
{"bond": "C-H", "radicals_formed": "[CH2]C(C)C1CCCC(Br)N1 + hydrogen atom, [H]", "bond_dissociation_enthalpy_kj_per_mol": 423.3}